Proton affinities (computed, gas phase, 298.15 K, ±2 kJ/mol):

COCCOS(=O)(=O)O:

ion formed: atom, proton affinity (kJ/mol)
C[OH+]CCOS(=O)(=O)O: O, 822

CS(=O)COS(=O)(=O)O:

CS(=[OH+])COS(=O)(=O)O: O, 831